# Calculated bond dissociation enthalpy by substituent (isolated molecules, 298.15 K, ±0.4 kcal/mol)

| substituent | molecule | product | bond dissociation enthalpy (kcal/mol) |
| --- | --- | --- | --- |
| H | CC(N)S(C)(=O)=O | CC([NH])S(C)(=O)=O + [H] | 102.2 |
| 4-(trifluoromethyl)phenyl | CS(=O)(=O)C(N)Cc1ccc(C(F)(F)F)cc1 | CS(=O)(=O)C([NH])Cc1ccc(C(F)(F)F)cc1 + [H] | 102.3 |
| trifluoromethyl | CS(=O)(=O)C(N)CC(F)(F)F | CS(=O)(=O)C([NH])CC(F)(F)F + [H] | 103.1 |
| methoxymethyl | COCCC(N)S(C)(=O)=O | COCCC([NH])S(C)(=O)=O + [H] | 103.1 |
| formyl | CS(=O)(=O)C(N)CC=O | CS(=O)(=O)C([NH])CC=O + [H] | 103.4 |
| methylthio | CSCC(N)S(C)(=O)=O | CSCC([NH])S(C)(=O)=O + [H] | 103.4 |